**Interaction energies, computed (gas phase, molecules kept rigid in the shapes that they have in contact, zero with the same shapes far apart, ±0.004 eV)**

**O=CC1=CCC1 and c1cc[nH]c1, O···H**

| distance (Å) | interaction energy (eV) |
| --- | --- |
| 1.62 | -0.166 |
| 1.82 | -0.317 |
| 2.02 | -0.350 |
| 2.22 | -0.332 |
| 2.42 | -0.296 |
| 2.72 | -0.236 |
| 3.02 | -0.183 |
| 3.52 | -0.119 |
| 4.02 | -0.079 |
| 5.02 | -0.037 |
| 6.02 | -0.020 |
| 8.02 | -0.008 |

**O=CCC(F)F and CS, C···S**

| distance (Å) | interaction energy (eV) |
| --- | --- |
| 2.91 | -0.130 |
| 3.11 | -0.204 |
| 3.31 | -0.221 |
| 3.51 | -0.211 |
| 3.71 | -0.189 |
| 4.01 | -0.151 |
| 4.31 | -0.117 |
| 4.81 | -0.075 |
| 5.31 | -0.048 |
| 6.31 | -0.022 |
| 7.31 | -0.012 |
| 9.31 | -0.005 |

**C#CCC=C=C and CS, C···S**

| distance (Å) | interaction energy (eV) |
| --- | --- |
| 3.38 | -0.124 |
| 3.58 | -0.173 |
| 3.78 | -0.186 |
| 3.98 | -0.179 |
| 4.18 | -0.163 |
| 4.48 | -0.133 |
| 4.78 | -0.105 |
| 5.28 | -0.068 |
| 5.78 | -0.043 |
| 6.78 | -0.017 |
| 7.78 | -0.007 |
| 9.78 | -0.002 |

**[OH3+] and O=C=O, H···O**

| distance (Å) | interaction energy (eV) |
| --- | --- |
| 1.14 | -0.053 |
| 1.34 | -0.610 |
| 1.54 | -0.718 |
| 1.74 | -0.667 |
| 1.94 | -0.570 |
| 2.24 | -0.428 |
| 2.54 | -0.318 |
| 3.04 | -0.203 |
| 3.54 | -0.139 |
| 4.54 | -0.074 |
| 5.54 | -0.045 |
| 7.54 | -0.022 |

**Cl and O=C=O, Cl···O**

| distance (Å) | interaction energy (eV) |
| --- | --- |
| 3.08 | -0.016 |
| 3.28 | -0.070 |
| 3.48 | -0.081 |
| 3.68 | -0.075 |
| 3.88 | -0.064 |
| 4.18 | -0.048 |
| 4.48 | -0.035 |
| 4.98 | -0.021 |
| 5.48 | -0.013 |
| 6.48 | -0.006 |
| 7.48 | -0.003 |
| 9.48 | -0.001 |

**O=C1C[C@@H]1O and CBr, H···Br**

| distance (Å) | interaction energy (eV) |
| --- | --- |
| 2.10 | -0.133 |
| 2.30 | -0.246 |
| 2.50 | -0.270 |
| 2.70 | -0.255 |
| 2.90 | -0.225 |
| 3.20 | -0.175 |
| 3.50 | -0.132 |
| 4.00 | -0.083 |
| 4.50 | -0.053 |
| 5.50 | -0.025 |
| 6.50 | -0.013 |
| 8.50 | -0.005 |